## Bond strengths (calculated, gas phase, 298.15 K, some bonds left out, ±0.5 kcal/mol)

### CSc1nc([N+](=O)[O-])c(Cl)cc1C

bond,radicals formed,bond dissociation enthalpy (kcal/mol)
C-S,[CH3] + Cc1cc(Cl)c([N+](=O)[O-])nc1[S],75.8
C-S,C[S] + Cc1[c]nc([N+](=O)[O-])c(Cl)c1,87.9
C-Cl,CSc1nc([N+](=O)[O-])[c]cc1C + [Cl],93.2
C-C,CSc1[c]cc(Cl)c([N+](=O)[O-])n1 + [CH3],107.2
C-H,[CH2]Sc1nc([N+](=O)[O-])c(Cl)cc1C + [H],95.7
C-H,CSc1nc([N+](=O)[O-])c(Cl)[c]c1C + [H],114.5
C-H,[CH2]c1cc(Cl)c([N+](=O)[O-])nc1SC + [H],90.3

### CSc1nc2cc(C(C)(C)C(=O)c3cccnc3)ccc2s1

bond,radicals formed,bond dissociation enthalpy (kcal/mol)
C-S,[CH3] + CC(C)(C(=O)c1cccnc1)c1ccc2sc([S])nc2c1,70.7
C-S,C[S] + CC(C)(C(=O)c1cccnc1)c1ccc2s[c]nc2c1,87.6
C-C,CSc1nc2c[c]ccc2s1 + C[C](C)C(=O)c1cccnc1,90.9
C-C,CSc1nc2cc([C](C)C(=O)c3cccnc3)ccc2s1 + [CH3],73.1
C-C,CSc1nc2cc([C](C)C)ccc2s1 + O=[C]c1cccnc1,70.2
C-C,CSc1nc2cc(C(C)(C)[C]=O)ccc2s1 + [c]1cccnc1,96.9
C-H,[CH2]Sc1nc2cc(C(C)(C)C(=O)c3cccnc3)ccc2s1 + [H],95.7
C-H,CSc1nc2[c]c(C(C)(C)C(=O)c3cccnc3)ccc2s1 + [H],113.7
C-H,[CH2]C(C)(C(=O)c1cccnc1)c1ccc2sc(SC)nc2c1 + [H],101.0
C-H,CSc1nc2cc(C(C)(C)C(=O)c3[c]ccnc3)ccc2s1 + [H],110.0
C-H,CSc1nc2cc(C(C)(C)C(=O)c3c[c]cnc3)ccc2s1 + [H],113.1
C-H,CSc1nc2cc(C(C)(C)C(=O)c3cc[c]nc3)ccc2s1 + [H],107.3
C-H,CSc1nc2cc(C(C)(C)C(=O)c3[c]nccc3)ccc2s1 + [H],105.2
C-H,CSc1nc2cc(C(C)(C)C(=O)c3cccnc3)[c]cc2s1 + [H],113.3
C-H,CSc1nc2cc(C(C)(C)C(=O)c3cccnc3)c[c]c2s1 + [H],113.4

### CSc1nc[nH]c1P(C)C

bond,radicals formed,bond dissociation enthalpy (kcal/mol)
C-S,[CH3] + CP(C)c1[nH]cnc1[S],65.4
C-S,C[S] + CP(C)c1[c]nc[nH]1,92.1
C-P,CSc1[c][nH]cn1 + C[P]C,97.7
C-P,C[P]c1[nH]cnc1SC + [CH3],69.8
C-H,[CH2]Sc1nc[nH]c1P(C)C + [H],94.6
C-H,CSc1n[c][nH]c1P(C)C + [H],116.4
N-H,CSC1=C(P(C)C)[N]C=N1 + [H],85.6
C-H,[CH2]P(C)c1[nH]cnc1SC + [H],97.5

### CSc1ncc(C(=O)NC2CC2NS(=O)(=O)C2CCOCO2)nn1

bond,radicals formed,bond dissociation enthalpy (kcal/mol)
C-S,[CH3] + O=C(NC1CC1NS(=O)(=O)C1CCOCO1)c1cnc([S])nn1,78.6
C-S,C[S] + O=C(NC1CC1NS(=O)(=O)C1CCOCO1)c1cn[c]nn1,88.8
C-C,CSc1nc[c]nn1 + O=[C]NC1CC1NS(=O)(=O)C1CCOCO1,102.0
C-N,CSc1ncc([C]=O)nn1 + [NH]C1CC1NS(=O)(=O)C1CCOCO1,102.8
C-N,CSc1ncc(C(=O)NC2[CH]C2)nn1 + [NH]S(=O)(=O)C1CCOCO1,101.9
N-S,CSc1ncc(C(=O)NC2CC2[NH])nn1 + O=[S](=O)C1CCOCO1,71.1
C-S,CSc1ncc(C(=O)NC2CC2N[S](=O)=O)nn1 + [CH]1CCOCO1,69.2
C-H,[CH2]Sc1ncc(C(=O)NC2CC2NS(=O)(=O)C2CCOCO2)nn1 + [H],95.7
C-H,CSc1n[c]c(C(=O)NC2CC2NS(=O)(=O)C2CCOCO2)nn1 + [H],107.8
C-H,CSc1ncc(C(=O)N[C]2CC2NS(=O)(=O)C2CCOCO2)nn1 + [H],101.1
C-H,CSc1ncc(C(=O)NC2[CH]C2NS(=O)(=O)C2CCOCO2)nn1 + [H],110.2
C-H,CSc1ncc(C(=O)NC2C[C]2NS(=O)(=O)C2CCOCO2)nn1 + [H],102.8
C-H,CSc1ncc(C(=O)NC2CC2NS(=O)(=O)[C]2CCOCO2)nn1 + [H],94.4
C-H,CSc1ncc(C(=O)NC2CC2NS(=O)(=O)C2C[CH]OCO2)nn1 + [H],97.1
C-H,CSc1ncc(C(=O)NC2CC2NS(=O)(=O)C2CCO[CH]O2)nn1 + [H],96.9

### CSc1ncc(N)c(F)n1

bond,radicals formed,bond dissociation enthalpy (kcal/mol)
C-S,[CH3] + Nc1cnc([S])nc1F,74.7
C-S,C[S] + Nc1cn[c]nc1F,87.1
C-N,CSc1nc[c]c(F)n1 + [NH2],106.5
C-F,CSc1n[c]c(N)cn1 + [F],125.2
C-H,[CH2]Sc1ncc(N)c(F)n1 + [H],94.9
C-H,CSc1n[c]c(N)c(F)n1 + [H],107.5
N-H,CSc1ncc([NH])c(F)n1 + [H],89.3

### CSc1nccc2nnccc12

bond,radicals formed,bond dissociation enthalpy (kcal/mol)
C-S,[CH3] + [S]c1nccc2nnccc12,74.8
C-S,C[S] + [c]1nccc2nnccc12,84.7
C-H,[CH2]Sc1nccc2nnccc12 + [H],95.3
C-H,CSc1n[c]cc2nnccc12 + [H],109.4
C-H,CSc1nc[c]c2nnccc12 + [H],116.5
C-H,CSc1nccc2nn[c]cc12 + [H],110.7
C-H,CSc1nccc2nnc[c]c12 + [H],111.4

### CSc1nccnn1

bond,radicals formed,bond dissociation enthalpy (kcal/mol)
C-S,[CH3] + [S]c1nccnn1,78.4
C-S,C[S] + [c]1nccnn1,87.6
C-H,[CH2]Sc1nccnn1 + [H],95.5
C-H,CSc1n[c]cnn1 + [H],105.0
C-H,CSc1nc[c]nn1 + [H],109.6

### CSc1ncnn1C#CC=O

bond,radicals formed,bond dissociation enthalpy (kcal/mol)
C-S,[CH3] + O=CC#Cn1ncnc1[S],73.0
C-S,C[S] + O=CC#Cn1[c]ncn1,96.3
C-N,CSC1=NC=N[N]1 + [C]#CC=O,110.8
C-C,[C]#Cn1ncnc1SC + [CH]=O,108.9
C-H,[CH2]Sc1ncnn1C#CC=O + [H],96.6
C-H,CSc1n[c]nn1C#CC=O + [H],118.5
C-H,CSc1ncnn1C#C[C]=O + [H],80.6